# Conformers of CC(=O)c1cc(F)ncc1/C=N\O (computed, gas phase, atoms numbered as in the SMILES, hydrogens last, from a machine-learned potential, ±0.1 kcal/mol)

conformer  shape                                                         ΔE (kcal/mol)
1          C1-C2-C4-C5 -49°; C9-C10-C11-N12 129°; C11-N12-O13-H20 180°   0.00
2          C1-C2-C4-C5 131°; C9-C10-C11-N12 138°; C11-N12-O13-H20 -178°  0.12
3          C1-C2-C4-C5 11°; C9-C10-C11-N12 49°; C11-N12-O13-H20 176°     0.32
4          C1-C2-C4-C5 8°; C9-C10-C11-N12 -55°; C11-N12-O13-H20 -177°    0.38